## Calculated proton affinities (isolated molecules, 298.15 K, ±0.5 kcal/mol)

### CCN1CCC(SC)CC1

| ion formed | atom | proton affinity (kcal/mol) |
| --- | --- | --- |
| CC[NH+]1CCC(SC)CC1 | N | 232.1 |
| CCN1CCC([SH+]C)CC1 | S | 206.3 |

### CCN1CCC([N+](=O)[O-])CC1

| ion formed | atom | proton affinity (kcal/mol) |
| --- | --- | --- |
| CC[NH+]1CCC([N+](=O)[O-])CC1 | N | 225.9 |

### CN(C)C1CCN(C(C)(C)C)CC1

| ion formed | atom | proton affinity (kcal/mol) |
| --- | --- | --- |
| CN(C)C1CC[NH+](C(C)(C)C)CC1 | N | 240.4 |
| C[NH+](C)C1CCN(C(C)(C)C)CC1 | N | 234.9 |

### CN(C)C1CCN(C(F)(F)F)CC1

| ion formed | atom | proton affinity (kcal/mol) |
| --- | --- | --- |
| C[NH+](C)C1CCN(C(F)(F)F)CC1 | N | 227.6 |

### CN(C)C1CCN(C(N)=O)CC1

| ion formed | atom | proton affinity (kcal/mol) |
| --- | --- | --- |
| C[NH+](C)C1CCN(C(N)=O)CC1 | N | 231.6 |
| CN(C)C1CCN(C(N)=[OH+])CC1 | O | 222.3 |

### CN(C)C1CCN(C2CC2)CC1

| ion formed | atom | proton affinity (kcal/mol) |
| --- | --- | --- |
| C[NH+](C)C1CCN(C2CC2)CC1 | N | 233.6 |
| CN(C)C1CC[NH+](C2CC2)CC1 | N | 232.8 |

### CN(C)C1CCN(CN)CC1

| ion formed | atom | proton affinity (kcal/mol) |
| --- | --- | --- |
| CN(C)C1CC[NH+](CN)CC1 | N | 236.0 |
| CN(C)C1CCN(C[NH3+])CC1 | N | 222.2 |

### CN(C)C1CCN(Cl)CC1

| ion formed | atom | proton affinity (kcal/mol) |
| --- | --- | --- |
| C[NH+](C)C1CCN(Cl)CC1 | N | 227.9 |

### CN(C)C1CCN(N(C)C)CC1

| ion formed | atom | proton affinity (kcal/mol) |
| --- | --- | --- |
| CN(C)N1CCC([NH+](C)C)CC1 | N | 233.4 |
| CN(C)C1CC[NH+](N(C)C)CC1 | N | 233.1 |
| CN(C)C1CCN([NH+](C)C)CC1 | N | 229.1 |

### CN(C)C1CCN(O)CC1

| ion formed | atom | proton affinity (kcal/mol) |
| --- | --- | --- |
| C[NH+](C)C1CCN(O)CC1 | N | 230.5 |
| CN(C)C1CC[NH+](O)CC1 | N | 224.6 |

### CN(C)C1CCN(S(C)(=O)=O)CC1

| ion formed | atom | proton affinity (kcal/mol) |
| --- | --- | --- |
| C[NH+](C)C1CCN(S(C)(=O)=O)CC1 | N | 235.3 |
| CN(C)C1CCN(S(C)(=O)=[OH+])CC1 | O | 199.0 |

### CN(C)C1CCN([N+](=O)[O-])CC1

| ion formed | atom | proton affinity (kcal/mol) |
| --- | --- | --- |
| C[NH+](C)C1CCN([N+](=O)[O-])CC1 | N | 225.3 |
| CN(C)C1CC[NH+]([N+](=O)[O-])CC1 | N | 206.3 |